# Enthalpies of isomers (computed, isolated molecules, 298.15 K)

## C9H20O2 (±0.009 eV)

isomer: enthalpy above the lowest of these (eV)
- CC(C)C[C@@H](O)[C@H](O)C(C)C: 0.000
- CC(C)C[C@@H](O)[C@@H](O)C(C)C: 0.069

## C5H8O2S (±0.008 eV)

- C[S@@](=O)[C@H]1C[C@@H]1C=O: 0.000
- C[S@@](=O)[C@@H]1C[C@H]1C=O: 0.006
- C[S@@](=O)[C@H]1C[C@H]1C=O: 0.107
- C[S@@](=O)[C@@H]1C[C@@H]1C=O: 0.136

## C4H6O3S (±0.016 eV)

- O=S1(=O)CCC=C1O: 0.000
- C[S@@](=O)[C@H]1COC1=O: 0.271
- CS(=O)(=O)[C@@H]1C=C1O: 1.851
- CS(=O)(=O)C1=C[C@@H]1O: 2.088